**Reaction enthalpies from bond strengths, computed (isolated molecules, 298.15 K, bond dissociation enthalpies in kJ/mol, from a machine-learned potential, ±2 kJ/mol)**

COC(=O)COC(=O)CCN + hydrogen peroxide, OO -> COC(=O)COC(=O)CO + NCO: ΔH -219 kJ/mol
  broken: C-C in COC(=O)COC(=O)CCN 338, O-O in hydrogen peroxide, OO 210
  formed: C-O in COC(=O)COC(=O)CO 380, C-O in NCO 387

COC(=O)COC(=O)CF + hydrogen peroxide, OO -> methyl hydroperoxide, COO + O=C(O)COC(=O)CF: ΔH -10 kJ/mol
  broken: O-C in COC(=O)COC(=O)CF 422, O-O in hydrogen peroxide, OO 210
  formed: O-O in methyl hydroperoxide, COO 184, C-O in O=C(O)COC(=O)CF 458

COC(=O)COC(=O)CN(C)C + chloromethane, CCl -> COC(=O)COC(C)=O + CN(C)CCl: ΔH -39 kJ/mol
  broken: C-C in COC(=O)COC(=O)CN(C)C 356, C-Cl in chloromethane, CCl 350
  formed: C-C in COC(=O)COC(C)=O 402, C-Cl in CN(C)CCl 343